Computed geometry (isolated molecules, Å, at the energy minimum)

31
C12H14N2O2S
C 3.78 0.84 -0.71
N 0.23 0.35 0.15
H -0.96 -3.64 -0.37
H 4.48 0.66 -1.48
C 2.99 1.05 0.17
C -1.96 1.16 -2.88
H 0.83 2.30 -0.07
H -1.36 0.61 -3.60
H 1.17 -1.07 1.42
C 0.54 -3.76 1.04
H 0.46 3.06 2.21
H -1.97 2.67 2.45
C -0.13 -1.82 -0.24
C -1.37 1.87 2.06
C -1.17 1.43 -1.63
H -2.84 0.57 -2.65
H -1.44 -1.46 -2.00
C 0.08 2.10 1.90
H -2.26 2.11 -3.31
C 0.81 1.55 0.71
H -1.85 1.23 1.33
C -0.83 -1.07 -1.21
O -1.03 2.57 -1.20
C 0.51 -0.92 0.59
N -0.07 -3.22 -0.17
H 1.59 -3.50 1.06
C -0.60 0.27 -0.95
H 0.45 -4.84 1.02
S -0.34 1.00 3.27
O 2.15 1.27 1.15
H 0.08 -3.38 1.96

Structure: C#CO[C@H]([C@H]1CS1)n1cc(NC)cc1C(C)=O

31
C12H14N2O2S
H -1.58 -0.85 1.68
C 1.07 0.90 0.77
C -3.11 0.28 -0.86
C -1.34 -1.18 -1.01
H -1.14 -0.84 -2.03
C 1.19 1.89 3.51
H 2.23 1.66 3.27
C -1.10 -2.65 -0.87
N 0.36 0.75 3.18
H 0.91 2.80 2.99
C -3.50 1.40 -1.02
C 0.61 0.34 -0.41
H -0.53 0.78 3.64
N -0.50 -0.42 -0.11
H 0.57 -4.05 -1.23
H 1.93 1.54 0.86
C -0.01 -3.25 -1.67
C 1.20 0.45 -1.74
H 2.65 1.45 -2.92
O 0.82 -0.20 -2.70
H 1.14 2.06 4.59
C -0.73 -0.35 1.24
C 0.23 0.46 1.82
H -1.27 -3.04 0.12
H 3.20 1.08 -1.28
H 0.53 -2.59 -2.34
C 2.35 1.42 -1.88
H 2.07 2.41 -1.54
O -2.71 -0.95 -0.66
H -3.86 2.39 -1.17
S -1.68 -3.70 -2.22

Structure: C#CO[C@H]([C@@H]1CS1)n1cc(NC)cc1C(C)=O